Effects of one substituent (calculated, isolated molecules, 298.15 K, machine-learned potential, ±2 kJ/mol)

Bond dissociation enthalpy

substituent	molecule	product	bond dissociation enthalpy (kJ/mol)
4-chlorophenyl	O=[N+]([O-])CC#Cc1ccc(Cl)cc1	O=[N+]([O-])[CH]C#Cc1ccc(Cl)cc1 + [H]	349
4-pyridyl	O=[N+]([O-])CC#Cc1ccncc1	O=[N+]([O-])[CH]C#Cc1ccncc1 + [H]	353
cyclobutyl	O=[N+]([O-])CC#CC1CCC1	O=[N+]([O-])[CH]C#CC1CCC1 + [H]	357
aminomethyl	NCC#CC[N+](=O)[O-]	NCC#C[CH][N+](=O)[O-] + [H]	361
benzyl	O=[N+]([O-])CC#CCc1ccccc1	O=[N+]([O-])[CH]C#CCc1ccccc1 + [H]	362
propargyl	C#CCC#CC[N+](=O)[O-]	C#CCC#C[CH][N+](=O)[O-] + [H]	362
2-oxopropyl	CC(=O)CC#CC[N+](=O)[O-]	CC(=O)CC#C[CH][N+](=O)[O-] + [H]	363
methoxymethyl	COCC#CC[N+](=O)[O-]	COCC#C[CH][N+](=O)[O-] + [H]	364
hydroxymethyl	O=[N+]([O-])CC#CCO	O=[N+]([O-])[CH]C#CCO + [H]	364
H	C#CC[N+](=O)[O-]	C#C[CH][N+](=O)[O-] + [H]	366
trifluoromethyl	O=[N+]([O-])CC#CC(F)(F)F	O=[N+]([O-])[CH]C#CC(F)(F)F + [H]	373

Deprotonation enthalpy

substituent	molecule	product	deprotonation enthalpy (kJ/mol)
cyano	Cc1ccc(CC(=O)CC#N)cc1	Cc1ccc([CH-]C(=O)CC#N)cc1	1419
difluoromethyl	Cc1ccc(CC(=O)CC(F)F)cc1	Cc1ccc([CH-]C(=O)CC(F)F)cc1	1430
carbamoyl	Cc1ccc(CC(=O)CC(N)=O)cc1	Cc1ccc([CH-]C(=O)CC(N)=O)cc1	1441
silyl	Cc1ccc(CC(=O)C[SiH3])cc1	Cc1ccc([CH-]C(=O)C[SiH3])cc1	1449
cyclobutyl	Cc1ccc(CC(=O)CC2CCC2)cc1	Cc1ccc([CH-]C(=O)CC2CCC2)cc1	1464
H	CC(=O)Cc1ccc(C)cc1	CC(=O)[CH-]c1ccc(C)cc1	1470

Proton affinity

substituent	molecule	product	proton affinity (kJ/mol)
cyano	N#CCOS(=O)(=O)c1ccccc1	N#CC[OH+]S(=O)(=O)c1ccccc1	735
nitro	O=[N+]([O-])COS(=O)(=O)c1ccccc1	O=[N+]([O-])C[OH+]S(=O)(=O)c1ccccc1	740
chloro	O=S(=O)(OCCl)c1ccccc1	O=S(=O)([OH+]CCl)c1ccccc1	741
trifluoromethyl	O=S(=O)(OCC(F)(F)F)c1ccccc1	O=S(=O)([OH+]CC(F)(F)F)c1ccccc1	741
bromo	O=S(=O)(OCBr)c1ccccc1	O=S(=O)([OH+]CBr)c1ccccc1	742
fluoro	O=S(=O)(OCF)c1ccccc1	O=S(=O)([OH+]CF)c1ccccc1	744
4-pyridyl	O=S(=O)(OCc1ccncc1)c1ccccc1	O=S(=O)([OH+]Cc1ccncc1)c1ccccc1	768
silyl	O=S(=O)(OC[SiH3])c1ccccc1	O=S(=O)([OH+]C[SiH3])c1ccccc1	769
4-fluorophenyl	O=S(=O)(OCc1ccc(F)cc1)c1ccccc1	O=S(=O)([OH+]Cc1ccc(F)cc1)c1ccccc1	778
isopropyl	CC(C)COS(=O)(=O)c1ccccc1	CC(C)C[OH+]S(=O)(=O)c1ccccc1	781
cyclobutyl	O=S(=O)(OCC1CCC1)c1ccccc1	O=S(=O)([OH+]CC1CCC1)c1ccccc1	784
trimethylsilyl	C[Si](C)(C)COS(=O)(=O)c1ccccc1	C[Si](C)(C)C[OH+]S(=O)(=O)c1ccccc1	791